# Tautomeric equilibria (computed, gas phase, 298.15 K, machine-learned potential, ±0.7 kcal/mol)

tautomer A: tautomer B | ΔH (A to B) (kcal/mol) | ΔG (A to B) (kcal/mol) | B at equilibrium (%)
C#CC1CCC(N(C)C)CC1OC(=C)O: C#CC1CCC(N(C)C)CC1OC(C)=O | -27.5 | -28.0 | >99
C#CC1CCC(c2ccccc2)C(=C(O)O)C1: C#CC1CCC(c2ccccc2)C(C(=O)O)C1 | -25.6 | -25.3 | >99